# Conformers, calculated (gas phase, atoms numbered as in the SMILES, hydrogens last, machine-learned potential, ±0.4 kJ/mol)

## O=C(CC(F)F)C[C@@H](O)[C@@H]1CO1

conformer	shape	relative energy (kJ/mol)
1	O1-C2-C3-C4 -25°; C2-C3-C4-F5 -70°; O1-C2-C7-C8 -9°; C2-C7-C8-O9 63°; C7-C8-O9-H19 -62°; hydrogen bond O9-H···O1 2.12 Å	0.0
2	O1-C2-C3-C4 65°; C2-C3-C4-F5 64°; O1-C2-C7-C8 -6°; C2-C7-C8-O9 62°; C7-C8-O9-H19 -64°; hydrogen bond O9-H···O1 2.14 Å	1.4
3	O1-C2-C3-C4 26°; C2-C3-C4-F5 71°; O1-C2-C7-C8 17°; C2-C7-C8-O9 -60°; C7-C8-O9-H19 55°; hydrogen bond O9-H···O1 2.05 Å	2.4
4	O1-C2-C3-C4 67°; C2-C3-C4-F5 -178°; O1-C2-C7-C8 92°; C2-C7-C8-O9 61°; C7-C8-O9-H19 167°; hydrogen bond O9-H···O12 2.21 Å	3.4
5	O1-C2-C3-C4 -20°; C2-C3-C4-F5 -71°; O1-C2-C7-C8 6°; C2-C7-C8-O9 -57°; C7-C8-O9-H19 59°; hydrogen bond O9-H···O1 2.08 Å	3.8

## CC(C)C(C)(C)c1ccc2snnc2c1

conformer	shape	relative energy (kJ/mol)
1	C1-C2-C4-C5 -57°; C2-C4-C7-C8 63°	0.0
2	C1-C2-C4-C5 -178°; C2-C4-C7-C8 117°	2.5
3	C1-C2-C4-C5 -174°; C2-C4-C7-C8 87°	4.2
4	C1-C2-C4-C5 -56°; C2-C4-C7-C8 -180°	19.4
5	C1-C2-C4-C5 -56°; C2-C4-C7-C8 0°	22.4

## CC(=O)CC(=O)C[C@@H](O)C(F)(F)F

conformer	shape	relative energy (kJ/mol)
1	C1-C2-C4-C5 -171°; C2-C4-C5-O6 100°; C4-C5-C7-C8 169°; C5-C7-C8-O9 62°; C7-C8-O9-H22 -64°; hydrogen bond O9-H···O6 2.06 Å	0.0
2	C1-C2-C4-C5 90°; C2-C4-C5-O6 -106°; C4-C5-C7-C8 -146°; C5-C7-C8-O9 -52°; C7-C8-O9-H22 41°; hydrogen bond O9-H···O6 1.91 Å	0.4
3	C1-C2-C4-C5 -172°; C2-C4-C5-O6 115°; C4-C5-C7-C8 -128°; C5-C7-C8-O9 -55°; C7-C8-O9-H22 33°; hydrogen bond O9-H···O6 1.92 Å	1.6
4	C1-C2-C4-C5 -86°; C2-C4-C5-O6 72°; C4-C5-C7-C8 68°; C5-C7-C8-O9 -62°; C7-C8-O9-H22 73°; hydrogen bond O9-H···O3 1.84 Å	3.2
5	C1-C2-C4-C5 79°; C2-C4-C5-O6 -16°; C4-C5-C7-C8 170°; C5-C7-C8-O9 65°; C7-C8-O9-H22 -65°; hydrogen bond O9-H···O6 2.11 Å	4.5

## C=NCCOC

conformer	shape	relative energy (kJ/mol)
1	C1-N2-C3-C4 113°; N2-C3-C4-O5 -70°; C3-C4-O5-C6 174°	0.0
2	C1-N2-C3-C4 118°; N2-C3-C4-O5 -66°; C3-C4-O5-C6 102°	5.2
3	C1-N2-C3-C4 110°; N2-C3-C4-O5 -68°; C3-C4-O5-C6 -80°	6.0
4	C1-N2-C3-C4 -122°; N2-C3-C4-O5 180°; C3-C4-O5-C6 76°	7.4
5	C1-N2-C3-C4 180°; N2-C3-C4-O5 -180°; C3-C4-O5-C6 180°	8.7

## C=CN1[C@@H](/C=N/O)N[C@@H]2S[C@@H](N(C)C)OC[C@@H]21

conformer	shape	relative energy (kJ/mol)
1	C1-C2-N3-C4 -11°; N3-C4-C5-N6 129°; C5-N6-O7-H23 179°; S10-C11-N12-C13 70°; N8 on C9 axial; N12 on C11 equatorial; N3 on C17 equatorial	0.0
2	C1-C2-N3-C4 -10°; N3-C4-C5-N6 -120°; C5-N6-O7-H23 -180°; S10-C11-N12-C13 72°; N8 on C9 axial; N12 on C11 equatorial; N3 on C17 equatorial	5.1
3	C1-C2-N3-C4 163°; N3-C4-C5-N6 -112°; C5-N6-O7-H23 179°; S10-C11-N12-C13 72°; N8 on C9 axial; N12 on C11 equatorial; N3 on C17 equatorial	5.7
4	C1-C2-N3-C4 171°; N3-C4-C5-N6 128°; C5-N6-O7-H23 180°; S10-C11-N12-C13 70°; N8 on C9 axial; N12 on C11 equatorial; N3 on C17 equatorial	5.8
5	C1-C2-N3-C4 180°; N3-C4-C5-N6 -111°; C5-N6-O7-H23 179°; S10-C11-N12-C13 -67°; N8 on C9 axial; N12 on C11 equatorial; N3 on C17 equatorial	10.6

## C=CN1[C@@H](/C=N/O)N[C@H]2S[C@H](N(C)C)OC[C@@H]21

conformer	shape	relative energy (kJ/mol)
1	C1-C2-N3-C4 -142°; N3-C4-C5-N6 -122°; C5-N6-O7-H23 180°; S10-C11-N12-C13 58°; N8 on C9 equatorial; N12 on C11 axial; N3 on C17 equatorial	0.0
2	C1-C2-N3-C4 16°; N3-C4-C5-N6 -130°; C5-N6-O7-H23 180°; S10-C11-N12-C13 58°; N8 on C9 equatorial; N12 on C11 axial; N3 on C17 equatorial	1.6
3	C1-C2-N3-C4 -148°; N3-C4-C5-N6 -122°; C5-N6-O7-H23 179°; S10-C11-N12-C13 162°	4.6
4	C1-C2-N3-C4 -149°; N3-C4-C5-N6 -121°; C5-N6-O7-H23 179°; S10-C11-N12-C13 -67°	7.5
5	C1-C2-N3-C4 16°; N3-C4-C5-N6 -130°; C5-N6-O7-H23 180°; S10-C11-N12-C13 162°	9.6